Electron affinities of radicals, calculated (isolated molecules, 298.15 K, ±0.6 kcal/mol):

radical	anion	electron affinity (kcal/mol)
COC(=O)[CH]C(=O)c1cccc(C(F)(F)F)c1	COC(=O)[CH-]C(=O)c1cccc(C(F)(F)F)c1	74.0